Computed heats of reaction (isolated molecules, 298.15 K, from a machine-learned potential, ±3 kJ/mol)

reaction: type; heat of reaction (kJ/mol); Gibbs energy of reaction (kJ/mol); log10 K
- COC(=O)c1nc(C#N)cs1 + methane, C → hydrogen cyanide, C#N + COC(=O)c1nc(C)cs1: exchange of groups with methane; 14.5; 11.6; -2.0
- CSc1ccc(C(C)C)nn1 + chlorine, ClCl → CSc1cc(Cl)c(C(C)C)nn1 + hydrogen chloride, Cl: chlorination of the aromatic ring; -119.1; -116.3; 20.4
- O=C(NCS)NCCO + methane, C → CCNC(=O)NCS + methanol, CO: exchange of groups with methane; 27.2; 16.5; -2.9